# Computed electron affinities of radicals (gas phase, 298.15 K, machine-learned potential, ±0.02 eV)

radical: anion, electron affinity (eV)
- C=Cc1ccc2ccc([O])cc2n1: C=Cc1ccc2ccc([O-])cc2n1, 2.674
- C=Cc1ccc2ccc([O])nc2c1: C=Cc1ccc2ccc([O-])nc2c1, 3.030
- [CH2]C(=O)Oc1ccc2ccc(C=C)nc2c1: C=Cc1ccc2ccc(OC([CH2-])=O)cc2n1, 2.371